Vibrations, calculated (isolated molecules, harmonic)

**O=C1NC(=O)[C@@H](Oc2ccccc2)[C@H]1[SiH3], C10H11NO3Si**

Harmonic vibrations (cm^-1): 17, 35, 60, 97, 130, 140, 179, 216, 222, 263, 313, 396, 419, 438, 507, 522, 558, 585, 600, 619, 632, 642, 676, 703, 734, 748, 769, 802, 838, 853, 907, 916, 931, 951, 956, 976, 981, 1000, 1018, 1034, 1048, 1101, 1122, 1151, 1171, 1194, 1203, 1247, 1267, 1312, 1322, 1352, 1358, 1372, 1384, 1492, 1531, 1640, 1649, 1800, 1842, 2273, 2281, 2285, 3054, 3089, 3186, 3194, 3204, 3212, 3220, 3619
Zero-point energy: 5.242 eV
Entropy at 298.15 K (vibrations below 60 cm^-1 counted as 60): 488.2 J/(mol K)
Rotational constants (GHz): 1.131, 0.333, 0.270

**N#Cc1ccc(/N=C\C=C\OC(F)(F)F)cc1, C11H7F3N2O**

Harmonic vibrations (cm^-1): 16, 22, 32, 57, 88, 117, 132, 149, 190, 229, 290, 322, 364, 404, 410, 444, 467, 484, 536, 549, 577, 621, 626, 653, 667, 687, 715, 761, 828, 844, 847, 871, 909, 946, 971, 977, 986, 1036, 1124, 1152, 1182, 1189, 1218, 1223, 1227, 1244, 1296, 1303, 1330, 1331, 1365, 1434, 1440, 1537, 1604, 1653, 1677, 1715, 2280, 3116, 3193, 3200, 3202, 3208, 3210, 3214
Zero-point energy: 4.444 eV
Entropy at 298.15 K (vibrations below 60 cm^-1 counted as 60): 521.0 J/(mol K)
Rotational constants (GHz): 0.979, 0.158, 0.145

**ClCC=C=CCBr, C5H6BrCl**

Harmonic vibrations (cm^-1): 26, 63, 114, 184, 194, 285, 337, 535, 540, 624, 722, 798, 840, 901, 922, 1017, 1073, 1151, 1174, 1194, 1237, 1281, 1327, 1457, 1487, 1493, 2026, 3096, 3108, 3159, 3164, 3171, 3184
Zero-point energy: 2.597 eV
Entropy at 298.15 K (vibrations below 60 cm^-1 counted as 60): 395.5 J/(mol K)
Rotational constants (GHz): 2.973, 0.421, 0.386

**CN(C)[C@H]1N[C@H](/C=N/O)C[C@H](CC(=O)c2noc(C#N)n2)[C@@H]1Cl, C13H17ClN6O3**

Harmonic vibrations (cm^-1): 19, 22, 38, 45, 49, 65, 86, 112, 116, 119, 137, 162, 170, 188, 215, 222, 238, 246, 258, 283, 306, 345, 347, 362, 395, 408, 417, 440, 453, 476, 486, 515, 544, 558, 569, 575, 618, 642, 686, 696, 737, 764, 794, 823, 883, 905, 911, 941, 950, 951, 969, 984, 999, 1022, 1031, 1040, 1066, 1079, 1091, 1112, 1121, 1158, 1168, 1184, 1192, 1210, 1244, 1248, 1260, 1273, 1279, 1281, 1292, 1319, 1325, 1353, 1359, 1370, 1385, 1402, 1414, 1428, 1444, 1450, 1477, 1480, 1485, 1499, 1504, 1504, 1508, 1515, 1523, 1602, 1704, 1773, 2308, 2941, 2950, 2957, 3000, 3032, 3056, 3057, 3092, 3094, 3109, 3114, 3125, 3126, 3137, 3144, 3566, 3843
Zero-point energy: 8.497 eV
Entropy at 298.15 K (vibrations below 60 cm^-1 counted as 60): 658.9 J/(mol K)
Rotational constants (GHz): 0.429, 0.124, 0.108

**CN(C)[C@H]1N[C@H](/C=N\O)C[C@@H](CC(=O)c2noc(C#N)n2)[C@@H]1Cl, C13H17ClN6O3**

Harmonic vibrations (cm^-1): 18, 23, 28, 47, 58, 75, 79, 88, 112, 122, 144, 164, 179, 210, 215, 231, 247, 248, 270, 280, 295, 315, 343, 361, 386, 395, 442, 446, 452, 471, 481, 498, 538, 548, 554, 570, 621, 701, 720, 727, 747, 781, 798, 853, 863, 878, 894, 913, 952, 953, 960, 988, 1004, 1021, 1034, 1065, 1079, 1081, 1092, 1113, 1128, 1130, 1154, 1174, 1190, 1208, 1224, 1229, 1270, 1276, 1288, 1298, 1322, 1330, 1344, 1350, 1361, 1374, 1383, 1389, 1404, 1422, 1429, 1442, 1452, 1466, 1482, 1489, 1492, 1504, 1508, 1518, 1533, 1600, 1699, 1776, 2309, 2960, 2968, 2999, 3037, 3039, 3048, 3063, 3070, 3077, 3080, 3095, 3101, 3118, 3130, 3163, 3549, 3844
Zero-point energy: 8.497 eV
Entropy at 298.15 K (vibrations below 60 cm^-1 counted as 60): 659.8 J/(mol K)
Rotational constants (GHz): 0.463, 0.103, 0.090